# Electron affinities of radicals (calculated, gas phase, 298.15 K, ±0.5 kcal/mol)

radical,anion,electron affinity (kcal/mol)
[NH]CCC(N)CC=O,[NH-]CCC(N)CC=O,30.9
[NH]C(CC=O)CCN,[NH-]C(CC=O)CCN,31.2
[NH]C(CN)CC=O,[NH-]C(CN)CC=O,33.1
N#C[CH]CCCC=O,N#C[CH-]CCCC=O,39.3
NC(=O)[CH]CCC=O,NC(=O)[CH-]CCC=O,40.7
[NH]C(CCl)CC=O,[NH-]C(CCl)CC=O,42.0
O=C[CH]CCC1CCC1,O=C[CH-]CCC1CCC1,42.7
O=C[CH]CC[SiH3],O=C[CH-]CC[SiH3],45.2
O=CCCC[CH]C(=O)O,O=CCCC[CH-]C(=O)O,46.0
NCC(N)[CH]C=O,NCC(N)[CH-]C=O,46.9
O=C[CH]CCS,O=C[CH-]CCS,47.0
NCCC(N)[CH]C=O,NCCC(N)[CH-]C=O,47.8
O=C[CH]CCCCl,O=C[CH-]CCCCl,48.8
N#CCCC[CH]C=O,N#CCCC[CH-]C=O,53.0
O=CCCC[S],O=CCCC[S-],53.5
NC([CH]C=O)CCl,NC([CH-]C=O)CCl,55.5
NC(=O)CC[CH]C=O,NC(=O)CC[CH-]C=O,58.2
O=C[CH]C(F)CO,O=C[CH-]C(F)CO,62.3
[NH]C(=O)CCCC=O,[NH-]C(=O)CCCC=O,71.4
[O]C(=O)CCCCC=O,O=CCCCCC(=O)[O-],82.6